Bond dissociation enthalpy by substituent (computed, gas phase, 298.15 K, ±0.5 kcal/mol)

substituent: molecule, product, bond dissociation enthalpy (kcal/mol)
methoxy: COc1c[nH]c2cc(N)ccc12, COc1c[nH]c2cc(N)c[c]c12 + [H], 113.8
fluoro: Nc1ccc2c(F)c[nH]c2c1, Nc1c[c]c2c(F)c[nH]c2c1 + [H], 113.9
isopropyl: CC(C)c1c[nH]c2cc(N)ccc12, CC(C)c1c[nH]c2cc(N)c[c]c12 + [H], 112.0
H: Nc1ccc2cc[nH]c2c1, Nc1c[c]c2cc[nH]c2c1 + [H], 112.9
cyano: N#Cc1c[nH]c2cc(N)ccc12, N#Cc1c[nH]c2cc(N)c[c]c12 + [H], 114.3

isopropenyl: C=C(C)CC(NC(C)=O)OC(C)=O, C=C(C)C[C](NC(C)=O)OC(C)=O + [H], 96.6
formyl: CC(=O)NC(CC=O)OC(C)=O, CC(=O)N[C](CC=O)OC(C)=O + [H], 96.9
acetyl: CC(=O)CC(NC(C)=O)OC(C)=O, CC(=O)C[C](NC(C)=O)OC(C)=O + [H], 99.0
H: CC(=O)NC(C)OC(C)=O, C[C](NC(C)=O)OC(C)=O + [H], 98.8
difluoromethyl: CC(=O)NC(CC(F)F)OC(C)=O, CC(=O)N[C](CC(F)F)OC(C)=O + [H], 96.8

dimethylphosphino: COc1cccc(P(C)C)c1, COc1cc[c]c(P(C)C)c1 + [H], 112.4
methoxycarbonyl: COC(=O)c1cccc(OC)c1, COC(=O)c1[c]ccc(OC)c1 + [H], 114.6
methoxy: COc1cccc(OC)c1, COc1[c]ccc(OC)c1 + [H], 113.6
cyano: COc1cccc(C#N)c1, COc1cc[c]c(C#N)c1 + [H], 115.5
chloro: COc1cccc(Cl)c1, COc1cc[c]c(Cl)c1 + [H], 115.5